Reaction energies, calculated (isolated molecules, 298.15 K, from a machine-learned potential, ±0.7 kcal/mol):

reaction,type,heat of reaction (kcal/mol),Gibbs energy of reaction (kcal/mol)
CSC1CC(=O)N(C(=O)O)C1 + ClCl (chlorine) = CSC1(Cl)CC(=O)N(C(=O)O)C1 + Cl (hydrogen chloride),chlorination of a saturated carbon,-28.7,-27.6
CSC1CC(=O)N(C(=O)O)C1 + CN (methylamine) = CNC(=O)N1CC(SC)CC1=O + O (water),condensation of the acid with methylamine,-8.7,-8.4
CSC1CC(=O)N(C(C)=O)C1 + ClCl (chlorine) = CC(=O)N1CC(SCCl)CC1=O + Cl (hydrogen chloride),chlorination of a saturated carbon,-26.9,-25.8
CSC1CC(=O)N(C(C)=O)C1 + ClCl (chlorine) = CSC1CC(=O)N(C(=O)CCl)C1 + Cl (hydrogen chloride),chlorination of a saturated carbon,-23.5,-22.5
CSC1CC(=O)N(C(C)C)C1 + ClCl (chlorine) = CC(C)N1CC(SCCl)CC1=O + Cl (hydrogen chloride),chlorination of a saturated carbon,-27.5,-26.6
CSC1CC(=O)N(C(C)C)C1 + C (methane) = CC (ethane) + CCN1CC(SC)CC1=O,exchange of groups with methane,5.0,3.7
CSC1CC(=O)N(C(N)=O)C1 + ClCl (chlorine) = CSC1CN(C(N)=O)C(=O)C1Cl + Cl (hydrogen chloride),chlorination of a saturated carbon,-25.9,-25.1
CSC1CC(=O)N(C(N)=O)C1 + ClCl (chlorine) = CSC1CC(=O)N(C(N)=O)C1Cl + Cl (hydrogen chloride),chlorination of a saturated carbon,-31.2,-30.3
CSC1CC(=O)N(C=O)C1 + OO (hydrogen peroxide) = CS(=O)C1CC(=O)N(C=O)C1 + O (water),oxidation of the sulfur atom with hydrogen peroxide,-52.1,-50.5
CSC1CC(=O)N(C=O)C1 + OO (hydrogen peroxide) = CSC1CC(=O)N(C(=O)O)C1 + O (water),oxidation of the C(=O)-H group with hydrogen peroxide,-85.0,-83.3
CSC1CC(=O)N(CO)C1 + ClCl (chlorine) = CSC1CN(CO)C(=O)C1Cl + Cl (hydrogen chloride),chlorination of a saturated carbon,-27.0,-26.6
CSC1CC(=O)N(CO)C1 + ClCl (chlorine) = CSC1(Cl)CC(=O)N(CO)C1 + Cl (hydrogen chloride),chlorination of a saturated carbon,-29.5,-28.6